# Conformers of O=Cc1cccc(/C=C/CS)c1 (computed, gas phase, atoms numbered as in the SMILES, hydrogens last, ±0.4 kJ/mol)

| conformer | shape | relative energy (kJ/mol) |
| --- | --- | --- |
| 1 | O1-C2-C3-C4 -180°; C6-C7-C8-C9 -10°; C8-C9-C10-S11 -118°; C9-C10-S11-H21 58° | 0.0 |
| 2 | O1-C2-C3-C4 -1°; C6-C7-C8-C9 171°; C8-C9-C10-S11 -116°; C9-C10-S11-H21 58° | 0.5 |
| 3 | O1-C2-C3-C4 -180°; C6-C7-C8-C9 -172°; C8-C9-C10-S11 117°; C9-C10-S11-H21 -57° | 0.6 |
| 4 | O1-C2-C3-C4 180°; C6-C7-C8-C9 -170°; C8-C9-C10-S11 114°; C9-C10-S11-H21 65° | 4.9 |
| 5 | O1-C2-C3-C4 180°; C6-C7-C8-C9 -16°; C8-C9-C10-S11 -116°; C9-C10-S11-H21 -67° | 5.0 |